Conformers, computed (gas phase, atoms numbered as in the SMILES, hydrogens last, ±0.4 kJ/mol):

**CS(=O)(=O)[C@@]12CCN[C@H]1CCNC2**

conformer: shape | energy above the lowest (kJ/mol)
- 1: C1-S2-C5-C6 -52°; S2 on C5 axial; C6 on C5 equatorial; N8 on C9 equatorial; hydrogen bond N12-H···O3 2.26 Å | 0.00
- 2: C1-S2-C5-C6 -170°; S2 on C5 axial; C6 on C5 equatorial; N8 on C9 equatorial; hydrogen bond N8-H···O3 2.28 Å | 2.80
- 3: C1-S2-C5-C6 -54°; S2 on C5 axial; C6 on C5 equatorial; N8 on C9 equatorial; hydrogen bond N12-H···O3 2.25 Å | 11.63
- 4: C1-S2-C5-C6 79°; S2 on C5 axial; C6 on C5 equatorial; N8 on C9 equatorial; hydrogen bond N12-H···O4 2.28 Å | 15.60
- 5: C1-S2-C5-C6 66°; hydrogen bond N8-H···O4 2.28 Å | 21.95

**CS(=O)(=O)[C@@]12CCN[C@@H]1CSCC2**

- 1: C1-S2-C5-C6 57°; S2 on C5 axial; C6 on C5 equatorial; N8 on C9 axial | 0.00
- 2: C1-S2-C5-C6 -57°; S2 on C5 axial; C6 on C5 equatorial; N8 on C9 axial | 3.92
- 3: C1-S2-C5-C6 74°; hydrogen bond N8-H···O4 2.30 Å | 5.39
- 4: C1-S2-C5-C6 72° | 11.27
- 5: C1-S2-C5-C6 -60° | 13.73

**CS(=O)(=O)[C@@]12CCN[C@H]1CSCC2**

- 1: C1-S2-C5-C6 -44°; S2 on C5 axial; C6 on C5 equatorial; N8 on C9 equatorial | 0.00
- 2: C1-S2-C5-C6 -39°; S2 on C5 axial; C6 on C5 equatorial; N8 on C9 equatorial | 12.84
- 3: C1-S2-C5-C6 176°; S2 on C5 axial; C6 on C5 equatorial; N8 on C9 equatorial; hydrogen bond N8-H···O3 2.16 Å | 14.47
- 4: C1-S2-C5-C6 -133°; S2 on C5 axial; C6 on C5 equatorial; N8 on C9 equatorial | 17.66
- 5: C1-S2-C5-C6 67°; hydrogen bond N8-H···O4 2.24 Å | 23.88